**Deprotonation enthalpies (computed, isolated molecules, 298.15 K, ±2 kJ/mol)**

CCCNCC(C)C

ion formed: atom; deprotonation enthalpy (kJ/mol)
- CCC[N-]CC(C)C: N; 1618.3

COCOc1cccc(CN)c1

- COCOc1cccc(C[NH-])c1: N; 1636.0

Oc1cccc2ccc(Cc3ccccc3)cc12

- [O-]c1cccc2ccc(Cc3ccccc3)cc12: O; 1427.1

COCC1C(=O)NC(=O)C1C#N

- COCC1C(=O)[N-]C(=O)C1C#N: N; 1379.0
- COCC1C(=O)NC(=O)[C-]1C#N: C; 1386.4
- COC[C-]1C(=O)NC(=O)C1C#N: C; 1434.1

C#CC(O)C(=O)OCNC(C)=O

- C#C[C-](O)C(=O)OCNC(C)=O: C; 1437.2
- C#CC(O)C(=O)OC[N-]C(C)=O: N; 1457.4
- [C-]#CC(O)C(=O)OCNC(C)=O: C; 1495.1
- C#CC([O-])C(=O)OCNC(C)=O: O; 1502.0
- C#CC(O)C(=O)OCNC([CH2-])=O: C; 1523.9

NCC(Cl)OC(F)(F)F

- [NH-]CC(Cl)OC(F)(F)F: N; 1584.1

CS(=O)(=O)c1ccc(C(=O)O)[nH]1

- CS(=O)(=O)c1ccc(C(=O)O)[n-]1: N; 1347.6
- CS(=O)(=O)c1ccc(C(=O)[O-])[nH]1: O; 1374.4
- [CH2-]S(=O)(=O)c1ccc(C(=O)O)[nH]1: C; 1487.3